Electron affinities of radicals (computed, isolated molecules, 298.15 K, machine-learned potential, ±0.03 eV)

{"radical": "CCC(C[NH])c1ccccc1", "anion": "CCC(C[NH-])c1ccccc1", "electron_affinity_ev": 0.988}
{"radical": "CCC([NH])c1ccccc1", "anion": "CCC([NH-])c1ccccc1", "electron_affinity_ev": 1.149}
{"radical": "[CH2]C(=O)NC(C(=O)OC)c1ccccc1", "anion": "[CH2-]C(=O)NC(C(=O)OC)c1ccccc1", "electron_affinity_ev": 1.748}
{"radical": "COC(=O)C([CH]C#N)c1ccccc1", "anion": "COC(=O)C([CH-]C#N)c1ccccc1", "electron_affinity_ev": 1.834}
{"radical": "COC(=O)[C](c1ccccc1)c1cccs1", "anion": "COC(=O)[C-](c1ccccc1)c1cccs1", "electron_affinity_ev": 2.010}
{"radical": "COC(=O)[C](OC(C)=O)c1ccccc1", "anion": "COC(=O)[C-](OC(C)=O)c1ccccc1", "electron_affinity_ev": 2.059}
{"radical": "[CH2]C(=O)OC(C(=O)OC)c1ccccc1", "anion": "[CH2-]C(=O)OC(C(=O)OC)c1ccccc1", "electron_affinity_ev": 2.114}
{"radical": "COC(=O)[C](c1ccccc1)c1ccc(F)cc1", "anion": "COC(=O)[C-](c1ccccc1)c1ccc(F)cc1", "electron_affinity_ev": 2.148}
{"radical": "COC(=O)[C](NC(C)=O)c1ccccc1", "anion": "COC(=O)[C-](NC(C)=O)c1ccccc1", "electron_affinity_ev": 2.322}
{"radical": "COC(=O)[C](CC#N)c1ccccc1", "anion": "COC(=O)[C-](CC#N)c1ccccc1", "electron_affinity_ev": 2.444}
{"radical": "COC(=O)C([N]C(C)=O)c1ccccc1", "anion": "COC(=O)C([N-]C(C)=O)c1ccccc1", "electron_affinity_ev": 3.105}